Reaction thermochemistry, calculated (gas phase, 298.15 K, ±2 kJ/mol)

| reaction | ΔH (kJ/mol) | Gibbs energy of reaction (kJ/mol) | log10 K |
| --- | --- | --- | --- |
| C=CC(O)(CBr)OC + Br → COC(O)(CBr)C(C)Br | -71.5 | -23.3 | 4.1 |
| C=CC(O)(CBr)OC + O → COC(O)(CBr)CCO | -41.5 | 8.5 | -1.5 |
| C=CC(O)(CBr)OC + C → C=CC + COC(O)CBr | 22.4 | 12.9 | -2.3 |
| C=CC(O)(CBr)OC + Cl → C=CC(O)(CCl)OC + Br | 9.8 | 9.5 | -1.7 |
| C=CC(O)(CBr)OC + Cl → COC(O)(CBr)C(C)Cl | -66.6 | -19.2 | 3.4 |
| C=CC(O)(CBr)OC + [H][H] → CCC(O)(CBr)OC | -130.7 | -92.6 | 16.2 |
| C=CC(O)(CBr)OC + Cl → COC(O)(CBr)CCCl | -57.2 | -11.0 | 1.9 |
| C=CC(O)(CBr)OC + BrBr → COC(O)(CBr)C(Br)CBr | -113.3 | -60.8 | 10.6 |
| Nc1cc[nH]c(=O)n1 + ClCl → Nc1cc(Cl)[nH]c(=O)n1 + Cl | -117.9 | -116.4 | 20.4 |
| Nc1cc[nH]c(=O)n1 + O[N+](=O)[O-] → Nc1nc(=O)[nH]cc1[N+](=O)[O-] + O | -124.3 | -117.0 | 20.5 |
| Nc1cc[nH]c(=O)n1 + ClCl → Nc1nc(=O)[nH]cc1Cl + Cl | -111.9 | -111.7 | 19.6 |
| Nc1cc[nH]c(=O)n1 + O[N+](=O)[O-] → Nc1cc([N+](=O)[O-])[nH]c(=O)n1 + O | -107.5 | -103.1 | 18.1 |